Calculated bond dissociation enthalpies (gas phase, 298.15 K, machine-learned potential, ±0.02 eV)

**COCC(C)Cl**

bond,radicals formed,bond dissociation enthalpy (eV)
C-O,[CH3] + CC(Cl)C[O],3.626
C-C,[CH2]OC + C[CH]Cl,3.683
C-O,C[O] + [CH2]C(C)Cl,3.702
C-Cl,C[CH]COC + [Cl],3.722
C-C,COC[CH]Cl + [CH3],3.910
C-H,CO[CH]C(C)Cl + [H],4.060
C-H,[CH2]OCC(C)Cl + [H],4.186
C-H,COC[C](C)Cl + [H],4.205
C-H,[CH2]C(Cl)COC + [H],4.434

**COCC(Cl)CN**

bond,radicals formed,bond dissociation enthalpy (eV)
C-C,COC[CH]Cl + [CH2]N,3.606
C-O,[CH3] + NCC(Cl)C[O],3.608
C-O,C[O] + [CH2]C(Cl)CN,3.687
C-C,[CH2]OC + NC[CH]Cl,3.709
C-N,[CH2]C(Cl)COC + [NH2],3.765
C-Cl,COC[CH]CN + [Cl],3.777
C-H,COCC(Cl)[CH]N + [H],3.938
C-H,CO[CH]C(Cl)CN + [H],4.059
C-H,[CH2]OCC(Cl)CN + [H],4.196
C-H,COC[C](Cl)CN + [H],4.218
N-H,COCC(Cl)C[NH] + [H],4.400

**COCC(Cl)OC(C)=O**

bond,radicals formed,bond dissociation enthalpy (eV)
C-Cl,COC[CH]OC(C)=O + [Cl],3.623
C-O,[CH3] + CC(=O)OC(Cl)C[O],3.636
C-O,C[O] + [CH2]C(Cl)OC(C)=O,3.691
C-C,[CH2]OC + CC(=O)O[CH]Cl,3.763
C-O,COC[CH]Cl + CC([O])=O,3.797
C-O,COCC([O])Cl + C[C]=O,4.117
C-C,COCC(Cl)O[C]=O + [CH3],4.133
C-H,CO[CH]C(Cl)OC(C)=O + [H],4.164
C-H,[CH2]OCC(Cl)OC(C)=O + [H],4.200
C-H,[CH2]C(=O)OC(Cl)COC + [H],4.277
C-H,COC[C](Cl)OC(C)=O + [H],4.314

**COCCC(Cl)CCO**

bond,radicals formed,bond dissociation enthalpy (eV)
C-Cl,COCC[CH]CCO + [Cl],3.662
C-O,[CH3] + [O]CCC(Cl)CCO,3.663
C-C,[CH2]C(Cl)CCOC + [CH2]O,3.761
C-O,C[O] + [CH2]CC(Cl)CCO,3.769
C-C,[CH2]OC + [CH2]C(Cl)CCO,3.772
C-C,COCC[CH]Cl + [CH2]CO,3.882
C-C,[CH2]COC + OCC[CH]Cl,3.909
C-H,COCCC(Cl)C[CH]O + [H],3.986
C-H,COCC[C](Cl)CCO + [H],4.036
C-O,[CH2]CC(Cl)CCOC + [OH],4.102
C-H,CO[CH]CC(Cl)CCO + [H],4.129
C-H,[CH2]OCCC(Cl)CCO + [H],4.204
C-H,COCCC(Cl)[CH]CO + [H],4.268
C-H,COC[CH]C(Cl)CCO + [H],4.330
O-H,COCCC(Cl)CC[O] + [H],4.551

**COCCC(Cl)c1ccc([N+](=O)[O-])cc1**

bond,radicals formed,bond dissociation enthalpy (eV)
C-Cl,COCC[CH]c1ccc([N+](=O)[O-])cc1 + [Cl],3.132
C-N,COCCC(Cl)c1cc[c]cc1 + O=[N+][O-],3.197
C-C,[CH2]COC + O=[N+]([O-])c1ccc([CH]Cl)cc1,3.398
C-O,[CH3] + [O]CCC(Cl)c1ccc([N+](=O)[O-])cc1,3.680
C-H,COCC[C](Cl)c1ccc([N+](=O)[O-])cc1 + [H],3.721
C-O,C[O] + [CH2]CC(Cl)c1ccc([N+](=O)[O-])cc1,3.790
C-C,[CH2]OC + [CH2]C(Cl)c1ccc([N+](=O)[O-])cc1,3.835
C-H,CO[CH]CC(Cl)c1ccc([N+](=O)[O-])cc1 + [H],4.130
C-H,[CH2]OCCC(Cl)c1ccc([N+](=O)[O-])cc1 + [H],4.197
C-H,COC[CH]C(Cl)c1ccc([N+](=O)[O-])cc1 + [H],4.340
C-C,COCC[CH]Cl + O=[N+]([O-])c1cc[c]cc1,4.415
C-H,COCCC(Cl)c1[c]cc([N+](=O)[O-])cc1 + [H],4.943
C-H,COCCC(Cl)c1c[c]c([N+](=O)[O-])cc1 + [H],5.011

**COc1ccc(C(Cl)COC(C)=O)cc1**

bond,radicals formed,bond dissociation enthalpy (eV)
C-O,[CH3] + CC(=O)OCC(Cl)c1ccc([O])cc1,2.831
C-Cl,COc1ccc([CH]COC(C)=O)cc1 + [Cl],3.183
C-C,COc1ccc([CH]Cl)cc1 + [CH2]OC(C)=O,3.311
C-H,COc1ccc([C](Cl)COC(C)=O)cc1 + [H],3.775
C-O,[CH2]C(Cl)c1ccc(OC)cc1 + CC([O])=O,3.843
C-C,COc1ccc(C(Cl)CO[C]=O)cc1 + [CH3],4.095
C-H,COc1ccc(C(Cl)[CH]OC(C)=O)cc1 + [H],4.221
C-H,[CH2]Oc1ccc(C(Cl)COC(C)=O)cc1 + [H],4.239
C-H,[CH2]C(=O)OCC(Cl)c1ccc(OC)cc1 + [H],4.279
C-O,COc1ccc(C(Cl)C[O])cc1 + C[C]=O,4.348
C-C,COc1cc[c]cc1 + CC(=O)OC[CH]Cl,4.419
C-O,C[O] + CC(=O)OCC(Cl)c1cc[c]cc1,4.435
C-H,COc1[c]cc(C(Cl)COC(C)=O)cc1 + [H],4.889
C-H,COc1c[c]c(C(Cl)COC(C)=O)cc1 + [H],4.898

**COc1ccc(CC(Cl)C=O)cc1**

bond,radicals formed,bond dissociation enthalpy (eV)
C-O,[CH3] + [O]c1ccc(CC(Cl)C=O)cc1,2.805
C-C,[CH2]c1ccc(OC)cc1 + O=C[CH]Cl,2.913
C-Cl,COc1ccc(C[CH]C=O)cc1 + [Cl],3.177
C-C,COc1ccc(C[CH]Cl)cc1 + [CH]=O,3.445
C-H,COc1ccc(C[C](Cl)C=O)cc1 + [H],3.689
C-H,COc1ccc([CH]C(Cl)C=O)cc1 + [H],3.793
C-H,COc1ccc(CC(Cl)[C]=O)cc1 + [H],3.906
C-H,[CH2]Oc1ccc(CC(Cl)C=O)cc1 + [H],4.238
C-O,C[O] + O=CC(Cl)Cc1cc[c]cc1,4.425
C-C,COc1cc[c]cc1 + [CH2]C(Cl)C=O,4.498
C-H,COc1c[c]c(CC(Cl)C=O)cc1 + [H],4.868
C-H,COc1[c]cc(CC(Cl)C=O)cc1 + [H],4.880

**CP(C)CC(Cl)CC(=O)O**

bond,radicals formed,bond dissociation enthalpy (eV)
C-P,C[P]C + [CH2]C(Cl)CC(=O)O,3.154
C-P,[CH3] + C[P]CC(Cl)CC(=O)O,3.225
C-C,CP(C)C[CH]Cl + [CH2]C(=O)O,3.569
C-Cl,CP(C)C[CH]CC(=O)O + [Cl],3.570
C-C,[CH2]P(C)C + O=C(O)C[CH]Cl,3.602
C-C,[CH2]C(Cl)CP(C)C + O=[C]O,3.980
C-H,CP(C)CC(Cl)[CH]C(=O)O + [H],4.077
C-H,CP(C)C[C](Cl)CC(=O)O + [H],4.110
C-H,CP(C)[CH]C(Cl)CC(=O)O + [H],4.149
C-H,[CH2]P(C)CC(Cl)CC(=O)O + [H],4.303
C-O,CP(C)CC(Cl)C[C]=O + [OH],4.752
O-H,CP(C)CC(Cl)CC([O])=O + [H],4.768